## Acidities, computed (gas phase, 298.15 K, ±2 kJ/mol)

### NC(=O)CNS(=O)(=O)CF

ion formed: atom | deprotonation enthalpy (kJ/mol)
NC(=O)C[N-]S(=O)(=O)CF: N | 1384.6
[NH-]C(=O)CNS(=O)(=O)CF: N | 1429.6
NC(=O)[CH-]NS(=O)(=O)CF: C | 1475.1
NC(=O)CNS(=O)(=O)[CH-]F: C | 1495.8

### NC(=O)CNS(=O)(=O)CO

NC(=O)CNS(=O)(=O)C[O-]: O | 1387.9
NC(=O)C[N-]S(=O)(=O)CO: N | 1391.6
[NH-]C(=O)CNS(=O)(=O)CO: N | 1400.5
NC(=O)[CH-]NS(=O)(=O)CO: C | 1436.4
NC(=O)CNS(=O)(=O)[CH-]O: C | 1514.2